Relaxed molecules: computed positions (pm); atoms in the order of the SMILES, hydrogens last

# O=C[C@H](CF)CCCO

O1: at (6.6, 194.0, 129.3)
C2: at (34.2, 183.3, 11.9)
C3: at (99.2, 62.0, -50.2)
C4: at (44.2, 37.7, -189.7)
F5: at (76.7, 145.0, -271.5)
C6: at (97.2, -63.2, 37.7)
C7: at (-32.8, -143.7, 36.8)
C8: at (-154.3, -70.5, 91.8)
O9: at (-138.2, -31.9, 226.5)
H10: at (15.1, 267.1, -57.0)
H11: at (203.4, 92.7, -64.6)
H12: at (-64.3, 27.9, -190.6)
H13: at (88.4, -52.1, -233.0)
H14: at (178.1, -128.6, 4.4)
H15: at (121.0, -34.0, 139.9)
H16: at (-55.6, -178.4, -64.4)
H17: at (-17.4, -232.9, 97.6)
H18: at (-240.4, -137.2, 88.8)
H19: at (-179.2, 16.3, 29.4)
H20: at (-82.0, 46.4, 227.2)

Angles: O1–C2–C3 125°, C2–C3–C4 111°, C2–C3–C6 115°, C4–C3–C6 113°, C3–C4–F5 109°, C3–C6–C7 116°, C6–C7–C8 115°, C7–C8–O9 113°

# CC#C[C@H]1C[C@@H]1/C=C/C(C)=O

C1: at (183.3, -20.4, -465.7)
C2: at (109.5, 3.0, -342.0)
C3: at (48.1, 22.8, -239.9)
C4: at (-25.5, 44.6, -118.3)
C5: at (-156.6, -26.4, -95.7)
C6: at (-37.1, -68.7, -16.6)
C7: at (-21.4, -36.4, 126.5)
C8: at (-115.6, 17.2, 205.2)
C9: at (-94.9, 52.6, 347.2)
C10: at (39.5, 27.0, 411.0)
O11: at (-186.2, 101.5, 410.9)
H12: at (261.4, 54.3, -478.6)
H13: at (230.3, -118.6, -464.6)
H14: at (117.0, -15.3, -551.9)
H15: at (-17.6, 143.4, -75.2)
H16: at (-234.4, 29.3, -45.9)
H17: at (-189.9, -92.7, -174.1)
H18: at (11.2, -160.0, -48.5)
H19: at (76.6, -56.6, 168.0)
H20: at (-215.3, 37.6, 168.5)
H21: at (117.9, 82.5, 359.5)
H22: at (35.1, 58.1, 514.9)
H23: at (64.9, -78.9, 405.7)

Angles: C1–C2–C3 180°, C2–C3–C4 179°, C3–C4–C5 120°, C3–C4–C6 119°, C5–C4–C6 59°, C4–C5–C6 61°, C4–C6–C5 60°, C4–C6–C7 118°, C5–C6–C7 122°, C6–C7–C8 126°, C7–C8–C9 124°, C8–C9–C10 119°, C8–C9–O11 120°, C10–C9–O11 121°

# N#CC/C=C/[C@H](C=O)C(F)F

N1: at (-438.9, -7.9, -83.8)
C2: at (-353.0, -2.0, -6.7)
C3: at (-242.1, 7.4, 88.7)
C4: at (-114.9, 49.9, 20.8)
C5: at (-2.9, -21.9, 24.9)
C6: at (123.7, 19.3, -44.0)
C7: at (153.4, -72.5, -161.6)
O8: at (261.4, -120.9, -183.5)
C9: at (242.1, 25.1, 50.3)
F10: at (224.6, 126.7, 138.8)
F11: at (249.8, -89.7, 122.2)
H12: at (-229.2, -89.1, 137.2)
H13: at (-270.2, 79.7, 165.5)
H14: at (-117.5, 144.4, -32.3)
H15: at (-0.8, -116.2, 78.2)
H16: at (110.4, 119.5, -86.0)
H17: at (67.2, -91.3, -228.0)
H18: at (336.9, 39.4, -1.0)

Angles: N1–C2–C3 179°, C2–C3–C4 111°, C3–C4–C5 123°, C4–C5–C6 123°, C5–C6–C7 111°, C5–C6–C9 113°, C7–C6–C9 111°, C6–C7–O8 124°, C6–C9–F10 109°, C6–C9–F11 110°, F10–C9–F11 107°

# C[C@H](Cc1ccc(F)cc1)OC(=O)CC=O

C1: at (161.6, 20.8, -283.1)
C2: at (106.2, -10.5, -146.0)
C3: at (-6.3, -113.1, -148.4)
C4: at (-60.0, -141.8, -10.9)
C5: at (4.0, -233.6, 72.4)
C6: at (-40.7, -256.4, 202.2)
C7: at (-150.6, -185.6, 247.2)
F8: at (-194.5, -206.9, 372.4)
C9: at (-216.9, -93.9, 167.8)
C10: at (-170.6, -72.7, 38.4)
O11: at (48.2, 109.1, -89.0)
C12: at (130.4, 189.3, -19.9)
O13: at (248.9, 172.4, -8.1)
C14: at (50.8, 301.2, 43.0)
C15: at (-62.1, 244.8, 126.2)
O16: at (-176.7, 280.5, 116.3)
H17: at (240.4, 95.4, -275.9)
H18: at (82.7, 58.4, -348.1)
H19: at (203.5, -69.3, -327.8)
H20: at (185.8, -43.3, -79.3)
H21: at (-85.9, -76.0, -213.2)
H22: at (33.0, -204.3, -193.7)
H23: at (89.9, -288.2, 35.8)
H24: at (7.9, -327.3, 267.4)
H25: at (-302.1, -40.1, 206.9)
H26: at (-220.5, -0.2, -24.3)
H27: at (118.3, 358.4, 106.6)
H28: at (8.7, 365.6, -34.0)
H29: at (-33.3, 167.0, 199.0)

Angles: C1–C2–C3 113°, C1–C2–O11 109°, C3–C2–O11 105°, C2–C3–C4 112°, C3–C4–C5 121°, C3–C4–C10 121°, C5–C4–C10 119°, C4–C5–C6 121°, C5–C6–C7 118°, C6–C7–F8 119°, C6–C7–C9 122°, F8–C7–C9 119°, C7–C9–C10 118°, C4–C10–C9 121°, C2–O11–C12 117°, O11–C12–O13 125°, O11–C12–C14 110°, O13–C12–C14 126°, C12–C14–C15 110°, C14–C15–O16 124°